# Deprotonation enthalpies of CSC=C(O)CCC#N (computed, gas phase, 298.15 K, from a machine-learned potential, ±0.5 kcal/mol)

ion formed: atom; deprotonation enthalpy (kcal/mol)
CSC=C([O-])CCC#N: O; 339.3
CSC=C(O)C[CH-]C#N: C; 368.1